# Bond strengths of O=[N+]([O-])C=C(c1ccc(Cl)cc1)C1CC1 (calculated, gas phase, 298.15 K, machine-learned potential, ±0.03 eV)

bond: radicals formed; bond dissociation enthalpy (eV)
C-H: O=[N+]([O-])[C]=C(c1ccc(Cl)cc1)C1CC1 + hydrogen atom, [H]; 5.025
C-H: O=[N+]([O-])C=C(c1c[c]c(Cl)cc1)C1CC1 + hydrogen atom, [H]; 4.973
C-H: O=[N+]([O-])C=C(c1[c]cc(Cl)cc1)C1CC1 + hydrogen atom, [H]; 4.896
C-C: O=[N+]([O-])C=[C]C1CC1 + Clc1cc[c]cc1; 4.798
C-H: O=[N+]([O-])C=C(c1ccc(Cl)cc1)C1[CH]C1 + hydrogen atom, [H]; 4.712
C-C: O=[N+]([O-])C=[C]c1ccc(Cl)cc1 + [CH]1CC1; 4.429
C-Cl: O=[N+]([O-])C=C(c1cc[c]cc1)C1CC1 + chlorine atom, [Cl]; 4.196
C-H: O=[N+]([O-])C=C([C]1CC1)c1ccc(Cl)cc1 + hydrogen atom, [H]; 4.095
C-N: O=[N+][O-] + [CH]=C(c1ccc(Cl)cc1)C1CC1; 3.015